# Computed bonds broken and formed (gas phase, 298.15 K, bond dissociation enthalpies in kcal/mol, ±0.5 kcal/mol)

CC(=O)Nc1conn1 + water (O) → Oc1conn1 + acetamide (CC(N)=O)
Broken: C-N in CC(=O)Nc1conn1 119.7, O-H in water (O) 118.6
Formed: C-O in Oc1conn1 117.9, N-H in acetamide (CC(N)=O) 111.6
ΔH = 238.3 - 229.5 = 8.8 kcal/mol